# Conformers of [C-]#[N+]CCC=C, computed (gas phase, atoms numbered as in the SMILES, hydrogens last, ±0.4 kJ/mol)

| conformer | shape | relative energy (kJ/mol) |
| --- | --- | --- |
| 1 | N2-C3-C4-C5 62°; C3-C4-C5-C6 119° | 0.00 |
| 2 | N2-C3-C4-C5 -178°; C3-C4-C5-C6 -116° | 0.52 |
| 3 | N2-C3-C4-C5 -65°; C3-C4-C5-C6 114° | 1.04 |
| 4 | N2-C3-C4-C5 -180°; C3-C4-C5-C6 0° | 2.09 |